**Calculated reaction energies (isolated molecules, 298.15 K, from a machine-learned potential, ±0.6 kcal/mol)**

reaction: ΔH (kcal/mol); Gibbs energy of reaction (kcal/mol)
N#CN1CCOC(S)C1 + chlorine, ClCl -> N#CN1CCOC(S)(Cl)C1 + hydrogen chloride, Cl: -28.2; -28.0
N#CN1CCOC(S)C1 + water, O -> NC(=O)N1CCOC(S)C1: -30.4; -18.6
N#CN1CCOC(S)C1 + chlorine, ClCl -> N#CN1CCOC(S)C1Cl + hydrogen chloride, Cl: -29.3; -28.8
N#CCC(O)C[N+](=O)[O-] + water, O -> NC(=O)CC(O)C[N+](=O)[O-]: -20.9; -9.0
N#CCC(O)C[N+](=O)[O-] + chlorine, ClCl -> N#CC(Cl)C(O)C[N+](=O)[O-] + hydrogen chloride, Cl: -21.1; -20.5
N#CCC(O)C[N+](=O)[O-] -> N#CCC=C[N+](=O)[O-] + water, O: 14.0; 2.5
N#CCC(O)C[N+](=O)[O-] + methane, C -> hydrogen cyanide, C#N + CCC(O)C[N+](=O)[O-]: 7.9; 7.5
N#CCC(O)C[N+](=O)[O-] -> N#CCC(=O)C[N+](=O)[O-] + hydrogen, [H][H]: 22.9; 13.7
N#CCC(O)C[N+](=O)[O-] -> N#CC=CC[N+](=O)[O-] + water, O: 13.2; 1.4
N#CCC(O)C[N+](=O)[O-] + methane, C -> acetonitrile, CC#N + CC(O)C[N+](=O)[O-]: -0.2; -1.4
N#CCC(O)C[N+](=O)[O-] + chlorine, ClCl -> N#CCC(O)(Cl)C[N+](=O)[O-] + hydrogen chloride, Cl: -30.7; -29.6